**Computed conformers (gas phase, atoms numbered as in the SMILES, hydrogens last, ±0.4 kJ/mol)**

CSCC(=O)Nc1cccc(C(C)(C)C)c1:

conformer: shape | energy above the lowest (kJ/mol)
1: C1-S2-C3-C4 -68°; S2-C3-C4-O5 154°; C3-C4-N6-C7 -178°; C4-N6-C7-C8 -180°; C10-C11-C12-C13 -61° | 0.00
2: C1-S2-C3-C4 67°; S2-C3-C4-O5 -153°; C3-C4-N6-C7 177°; C4-N6-C7-C8 -176°; C10-C11-C12-C13 -177° | 0.21
3: C1-S2-C3-C4 67°; S2-C3-C4-O5 -153°; C3-C4-N6-C7 179°; C4-N6-C7-C8 -4°; C10-C11-C12-C13 -179° | 0.36
4: C1-S2-C3-C4 66°; S2-C3-C4-O5 -152°; C3-C4-N6-C7 179°; C4-N6-C7-C8 4°; C10-C11-C12-C13 -120° | 1.05
5: C1-S2-C3-C4 159°; S2-C3-C4-O5 148°; C3-C4-N6-C7 -177°; C4-N6-C7-C8 177°; C10-C11-C12-C13 -59° | 11.25

O=Cc1ccc(-c2ccccc2)[nH]1:

1: O1-C2-C3-C4 -180°; C5-C6-C7-C8 -155° | 0.00
2: O1-C2-C3-C4 0°; C5-C6-C7-C8 -153° | 16.88

CC(=O)N/C=C/N(C)CCN:

1: C1-C2-N4-C5 179°; C2-N4-C5-C6 176°; C5-C6-N7-C8 5°; C6-N7-C9-C10 -80°; N7-C9-C10-N11 65° | 0.00
2: C1-C2-N4-C5 -179°; C2-N4-C5-C6 -179°; C5-C6-N7-C8 -7°; C6-N7-C9-C10 -147°; N7-C9-C10-N11 62° | 0.25
3: C1-C2-N4-C5 -179°; C2-N4-C5-C6 179°; C5-C6-N7-C8 -8°; C6-N7-C9-C10 -70°; N7-C9-C10-N11 -60° | 3.64
4: C1-C2-N4-C5 -178°; C2-N4-C5-C6 -30°; C5-C6-N7-C8 -5°; C6-N7-C9-C10 78°; N7-C9-C10-N11 -63° | 4.05
5: C1-C2-N4-C5 178°; C2-N4-C5-C6 177°; C5-C6-N7-C8 6°; C6-N7-C9-C10 -74°; N7-C9-C10-N11 179° | 5.72